Calculated forces (meV/Å, ±9) and positions (Å), distorted molecules. Atoms in the order of the SMILES, hydrogens last

Nc1ccc(C[C@@H](O)[C@@H](O)S)cc1

Energy above the relaxed shape: 778 meV

26
forces, positions
N -20 -26 -67 -2.518 -1.588 -3.177
C 14 21 52 -1.925 -1.000 -2.058
C 14 -10 -18 -1.586 -1.768 -0.943
C -16 0 -5 -1.059 -1.168 0.193
C -126 -52 50 -0.857 0.209 0.260
C -482 -478 -818 -0.254 0.856 1.477
C -1731 -802 -624 1.189 1.275 1.259
O 6593 2102 -168 1.456 1.865 2.470
C 65 41 232 2.129 0.133 0.888
O 18 83 42 3.385 0.754 0.669
S 11 5 -26 2.224 -1.178 2.134
C -26 -29 -28 -1.201 0.969 -0.858
C 20 3 29 -1.727 0.381 -2.001
H 2 14 2 -2.298 -2.564 -3.295
H -2 -8 15 -2.375 -1.080 -4.034
H -3 1 -1 -1.743 -2.839 -0.966
H -6 13 -15 -0.799 -1.784 1.046
H 53 12 -21 -0.295 0.176 2.328
H 59 -5 -29 -0.810 1.754 1.748
H 98 102 78 1.236 1.974 0.415
H -4508 -1012 1350 2.556 2.158 2.282
H -36 19 -36 1.772 -0.362 -0.016
H 23 -4 15 4.063 0.076 0.720
H -11 5 7 2.323 -0.340 3.175
H -2 2 1 -1.066 2.044 -0.835
H -5 4 -18 -1.999 0.995 -2.849

Bond to hydrogen, length, relaxed length, force on H away from its neighbour:
N1–H14 1.007 1.007 -13
N1–H15 1.006 1.006 -17
C3–H16 1.083 1.083 -1
C4–H17 1.084 1.084 -21
C6–H18 1.090 1.090 -26
C6–H19 1.090 1.090 -41
C7–H20 1.097 1.097 9
O8–H21 1.154 0.961 -4775
C9–H22 1.091 1.091 33
O10–H23 0.960 0.960 20
S11–H24 1.340 1.340 8
C12–H25 1.084 1.084 2
C13–H26 1.082 1.082 18

C#CCC(C)=N

Energy above the relaxed shape: 9949 meV

13
forces, positions
C 25362 -2366 31735 1.936 -1.193 0.972
C -23786 4117 -27131 1.348 -1.182 0.147
C 5234 -14946 -1137 0.141 -0.697 -0.687
C -4008 -4621 18496 -0.530 0.411 -0.792
C 6448 10175 -1002 -1.165 0.699 0.627
N 4522 3593 -16856 -0.545 1.134 -1.611
H -3566 783 -3447 2.833 -1.367 1.893
H -221 -110 -1724 0.603 -0.930 -1.616
H 1569 3422 -305 -0.603 -1.800 -0.560
H 307 -3282 78 -1.572 1.880 0.600
H -4986 -5075 2886 -1.740 0.065 1.013
H -2173 -1089 -2542 -0.256 0.927 1.494
H -4703 9402 951 -0.876 1.927 -1.530

Bond to hydrogen, length, relaxed length, force on H away from its neighbour:
C1–H7 1.297 1.061 -5018
C3–H8 1.063 1.087 1434
C3–H9 1.337 1.093 -3727
C5–H10 1.249 1.087 -3204
C5–H11 0.939 1.091 7667
C5–H12 1.277 1.090 -3468
N6–H13 0.863 1.020 10531

C#CC[C@@H](Br)CCC(=O)OC

Energy above the relaxed shape: 1723 meV

22
forces, positions
C -874 1585 -5562 1.082 -3.592 1.645
C 1096 -1600 4932 0.900 -3.240 0.436
C -594 -2708 1448 0.784 -2.801 -0.979
C 2535 2463 -690 0.979 -1.376 -1.067
Br 67 141 -241 1.049 -0.945 -2.981
C -2642 -1980 1800 0.008 -0.497 -0.399
C -632 1876 -2450 0.240 0.937 -0.382
C 4251 -407 -991 -0.863 1.761 0.276
O -5056 -2346 1697 -1.846 1.331 0.686
O 2416 2687 -884 -0.519 3.003 0.406
C -6878 -7507 319 -1.373 3.910 1.022
H 26 -50 282 1.177 -3.936 2.639
H -557 45 -437 -0.209 -3.093 -1.273
H 142 282 77 1.462 -3.393 -1.595
H -686 -223 -510 2.000 -1.117 -0.681
H 524 389 -246 -0.115 -0.897 0.634
H -251 -102 -666 -1.003 -0.694 -0.737
H 1297 882 814 1.194 1.108 0.013
H 115 -399 1121 0.276 1.325 -1.453
H 499 847 -846 -1.656 3.496 2.034
H 2313 -71 1143 -2.445 3.894 0.453
H 2888 6197 -110 -1.126 4.827 1.004

Bond to hydrogen, length, relaxed length, force on H away from its neighbour:
C1–H12 1.056 1.061 284
C3–H13 1.076 1.091 621
C3–H14 1.091 1.089 -108
C4–H15 1.122 1.088 -851
C6–H16 1.115 1.093 -425
C6–H17 1.084 1.091 460
C7–H18 1.047 1.092 1634
C7–H19 1.140 1.091 -1186
C11–H20 1.129 1.087 -1194
C11–H21 1.214 1.087 -2578
C11–H22 0.950 1.083 6736

CN(C)[C@@H](C[SiH3])C(=O)O

Energy above the relaxed shape: 2029 meV

22
forces, positions
C -1827 486 -198 0.790 0.560 -2.077
N 842 -12 -677 0.797 0.842 -0.646
C -7629 -4529 2193 2.125 0.398 -0.032
C 4632 -1484 3942 -0.440 0.361 -0.033
C 810 1173 -546 -0.495 -1.151 0.289
Si -2430 -2273 1466 -2.027 -1.651 1.050
C -4323 -4676 2781 -0.554 1.197 1.278
O 2954 2279 -3506 -1.231 0.713 2.266
O -2528 1254 7669 -0.043 2.361 1.196
H 40 -325 256 0.871 -0.484 -2.374
H 986 -530 916 -0.139 0.980 -2.589
H 1434 678 -886 1.586 1.095 -2.488
H 5485 3716 -3243 2.837 0.863 -0.440
H -54 434 581 2.104 0.523 1.031
H 378 248 -106 2.195 -0.691 -0.185
H -3219 1065 -2530 -1.183 0.641 -0.630
H 795 241 672 0.272 -1.465 0.962
H -95 13 -897 -0.320 -1.783 -0.559
H 331 804 217 -2.418 -3.030 0.459
H -165 359 -71 -3.157 -0.801 0.693
H 199 370 -762 -2.041 -1.957 2.539
H 3384 710 -7271 0.277 2.417 0.399

Bond to hydrogen, length, relaxed length, force on H away from its neighbour:
C1–H10 1.088 1.096 245
C1–H11 1.141 1.089 -1409
C1–H12 1.043 1.089 1791
C3–H13 0.943 1.087 7375
C3–H14 1.071 1.090 629
C3–H15 1.102 1.095 -206
C4–H16 0.993 1.096 4228
C5–H17 1.068 1.092 924
C5–H18 1.072 1.093 686
Si6–H19 1.550 1.482 -881
Si6–H20 1.458 1.476 354
Si6–H21 1.520 1.469 -823
O9–H22 0.861 0.979 8038

C[S@@](=O)[C@H]1C[C@H]1CC(=O)O

Energy above the relaxed shape: 379 meV

20
forces, positions
C 448 2548 906 0.730 -1.305 2.587
S 692 -320 -400 0.940 -0.224 1.167
O -421 349 558 1.864 -0.953 0.216
C -731 -237 144 -0.683 -0.378 0.505
C 1500 -177 -218 -1.604 0.853 0.610
C -86 -1067 793 -1.027 0.449 -0.719
C -586 2748 556 0.002 1.215 -1.457
C -22 -1625 -3459 0.559 0.525 -2.625
O 1102 -670 2803 0.206 0.813 -3.785
O -994 1654 -812 1.368 -0.561 -2.385
H 280 -464 -329 0.005 -0.795 3.251
H -590 -1733 -568 0.435 -2.254 2.293
H -136 -153 -65 1.704 -1.310 3.081
H -22 662 -274 -1.073 -1.400 0.630
H -390 60 -15 -2.630 0.668 0.840
H -413 -251 -98 -1.118 1.714 1.078
H -755 -367 -208 -1.661 -0.065 -1.401
H 389 -726 -39 -0.486 2.155 -1.811
H 593 -10 313 0.767 1.567 -0.786
H 146 -220 415 1.564 -0.620 -1.435

Bond to hydrogen, length, relaxed length, force on H away from its neighbour:
C1–H11 1.108 1.089 -594
C1–H12 1.036 1.088 1916
C1–H13 1.092 1.087 -150
C4–H14 1.101 1.081 -638
C5–H15 1.068 1.079 361
C5–H16 1.094 1.081 -423
C6–H17 1.064 1.082 761
C7–H18 1.117 1.087 -769
C7–H19 1.077 1.091 613
O10–H20 0.972 0.981 448

COC(=O)[C@@H]1C(=O)OC[C@@H]1Cl

Energy above the relaxed shape: 1192 meV

18
forces, positions
C -142 887 -3912 1.313 -0.692 -2.623
O -46 1236 723 0.559 0.185 -1.847
C -3232 1625 -539 0.640 -0.066 -0.549
O 2455 -2960 1322 1.120 -1.007 -0.061
C 214 3747 -1188 -0.270 0.827 0.256
C 2396 914 290 0.455 1.247 1.547
O -1854 -985 -725 1.386 2.026 1.690
O -1212 -1332 -515 0.023 0.518 2.582
C -4681 4859 2016 -0.923 -0.494 2.066
C 2907 -3473 472 -1.538 0.216 0.773
Cl -102 526 437 -2.237 -1.010 -0.336
H 397 -1335 2344 1.158 -0.239 -3.724
H 611 39 17 0.868 -1.688 -2.573
H -249 -526 207 2.379 -0.593 -2.409
H 208 -1103 794 -0.462 1.766 -0.358
H 2164 -313 -1355 -1.811 -0.558 2.842
H 1822 -3275 -626 -0.470 -1.351 1.833
H -1659 1465 239 -2.228 0.911 1.086

Bond to hydrogen, length, relaxed length, force on H away from its neighbour:
C1–H12 1.201 1.083 -2705
C1–H13 1.092 1.087 -284
C1–H14 1.092 1.087 -250
C5–H15 1.138 1.084 -1373
C9–H16 1.181 1.085 -2500
C9–H17 0.997 1.087 3789
C10–H18 1.028 1.087 2176

COC(=N)Cc1ccc(C)cc1

Energy above the relaxed shape: 6106 meV

25
forces, positions
C 5466 -9317 2175 3.155 -0.625 -3.278
O 782 -861 -1672 2.092 -1.345 -2.638
C -6092 -5602 724 1.553 -0.667 -1.675
N 3688 9171 2419 1.884 0.389 -1.307
C 4242 -3567 213 0.241 -1.314 -1.086
C -462 1968 1674 -0.390 -0.598 -0.035
C -2079 -630 -6781 -1.349 0.308 -0.270
C -4465 5086 -3234 -2.055 0.921 0.692
C 3660 -4570 10176 -1.768 0.944 1.917
C -4126 -44 -3469 -2.407 1.551 3.187
C -3383 5747 -3999 -0.703 -0.217 2.387
C 304 -3078 -379 -0.003 -0.635 1.325
H -1683 3670 2048 3.635 -1.602 -4.108
H -1426 4768 -2256 2.893 0.259 -3.579
H -1844 356 -1953 4.036 -0.579 -2.466
H 281 -1332 -645 1.371 0.967 -0.619
H -687 1691 -647 0.581 -2.372 -0.710
H -1539 -404 -1840 -0.396 -1.486 -1.875
H 1649 -524 3239 -1.822 0.465 -1.437
H 798 -1316 -758 -2.834 1.734 0.498
H 1836 -472 2365 -1.736 2.009 3.813
H -208 280 -1081 -2.936 2.488 2.988
H 2550 339 334 -3.380 0.982 3.500
H 986 -612 2779 -0.369 -0.009 3.323
H 1748 -745 565 0.655 -1.435 1.478

Bond to hydrogen, length, relaxed length, force on H away from its neighbour:
C1–H13 1.369 1.084 -4451
C1–H14 0.970 1.088 5431
C1–H15 1.199 1.088 -2664
N4–H16 1.035 1.015 -1312
C5–H17 1.173 1.091 -1931
C5–H18 1.029 1.091 2432
C7–H19 1.269 1.083 -3658
C8–H20 1.143 1.083 -1352
C10–H21 1.026 1.089 2434
C10–H22 1.094 1.089 537
C10–H23 1.170 1.090 -2197
C11–H24 1.015 1.082 2761
C12–H25 1.047 1.082 1750

N#CCC(=O)C(=O)c1ccccc1

Energy above the relaxed shape: 386 meV

20
forces, positions
N -27 12 -30 3.556 -1.688 -0.742
C 28 -17 40 2.787 -1.429 -1.565
C 17 -1 -18 1.796 -1.058 -2.571
C -6 25 6 0.727 -0.158 -1.962
O 2 -5 -3 0.486 0.940 -2.394
C -28 -42 6 -0.113 -0.808 -0.855
O -1 34 28 -0.372 -1.985 -1.018
C 55 161 21 -0.601 -0.013 0.288
C 1943 6066 1184 -1.498 -0.624 1.170
C 45 114 -9 -1.956 0.064 2.279
C -33 17 57 -1.518 1.365 2.519
C 16 8 -19 -0.622 1.975 1.649
C 15 -14 -29 -0.162 1.291 0.530
H -11 -4 5 2.271 -0.523 -3.390
H 0 0 -4 1.318 -1.964 -2.942
H -2010 -6318 -1233 -1.777 -1.515 0.992
H -6 -17 3 -2.652 -0.406 2.958
H 11 -10 -23 -1.875 1.902 3.388
H -5 -9 8 -0.282 2.983 1.837
H -7 -1 8 0.526 1.772 -0.148

Bond to hydrogen, length, relaxed length, force on H away from its neighbour:
C3–H14 1.087 1.087 -11
C3–H15 1.089 1.089 1
C9–H16 0.950 1.081 6744
C10–H17 1.080 1.080 13
C11–H18 1.082 1.082 -27
C12–H19 1.080 1.080 -9
C13–H20 1.079 1.079 -10